**Electron affinities of radicals (calculated, isolated molecules, 298.15 K, from a machine-learned potential, ±2 kJ/mol)**

radical: anion, electron affinity (kJ/mol)
C=C[C](OCC=CP(C)C)C(=O)O: C=C[C-](OCC=CP(C)C)C(=O)O, 190
C=CC(OCC=CP(C)C)C([O])=O: C=CC(OCC=CP(C)C)C(=O)[O-], 377